Calculated deprotonation enthalpies (isolated molecules, 298.15 K, ±0.5 kcal/mol)

Fc1cc2cccc(C(F)(F)F)c2[nH]1:

| ion formed | atom | deprotonation enthalpy (kcal/mol) |
| --- | --- | --- |
| Fc1cc2cccc(C(F)(F)F)c2[n-]1 | N | 333.5 |

CC(=O)c1cccc(S(=O)(=O)NCC(=O)O)c1:

| ion formed | atom | deprotonation enthalpy (kcal/mol) |
| --- | --- | --- |
| CC(=O)c1cccc(S(=O)(=O)NCC(=O)[O-])c1 | O | 318.6 |
| CC(=O)c1cccc(S(=O)(=O)[N-]CC(=O)O)c1 | N | 327.5 |
| CC(=O)c1cccc(S(=O)(=O)N[CH-]C(=O)O)c1 | C | 340.9 |

Brc1cnc[nH]1:

| ion formed | atom | deprotonation enthalpy (kcal/mol) |
| --- | --- | --- |
| Brc1cnc[n-]1 | N | 337.4 |

CNc1nnccc1C(=O)OC:

| ion formed | atom | deprotonation enthalpy (kcal/mol) |
| --- | --- | --- |
| C[N-]c1nnccc1C(=O)OC | N | 356.8 |

CC(=O)Oc1ccncc1F:

| ion formed | atom | deprotonation enthalpy (kcal/mol) |
| --- | --- | --- |
| [CH2-]C(=O)Oc1ccncc1F | C | 356.7 |

CS(=O)(=O)c1ncccc1C(=O)O:

| ion formed | atom | deprotonation enthalpy (kcal/mol) |
| --- | --- | --- |
| CS(=O)(=O)c1ncccc1C(=O)[O-] | O | 328.1 |
| [CH2-]S(=O)(=O)c1ncccc1C(=O)O | C | 348.0 |

CC(=O)CC=CC(=O)CC(N)=O:

| ion formed | atom | deprotonation enthalpy (kcal/mol) |
| --- | --- | --- |
| CC(=O)[CH-]C=CC(=O)CC(N)=O | C | 326.7 |
| CC(=O)CC=CC(=O)[CH-]C(N)=O | C | 334.1 |
| CC(=O)CC=CC(=O)CC([NH-])=O | N | 346.8 |
| [CH2-]C(=O)CC=CC(=O)CC(N)=O | C | 346.9 |

O=c1cc(CCO)[nH]c(=O)[nH]1:

| ion formed | atom | deprotonation enthalpy (kcal/mol) |
| --- | --- | --- |
| O=c1cc(CCO)[n-]c(=O)[nH]1 | N | 327.9 |
| O=c1cc(CCO)[nH]c(=O)[n-]1 | N | 345.5 |

2-mercaptothiophene, Sc1cccs1:

| ion formed | atom | deprotonation enthalpy (kcal/mol) |
| --- | --- | --- |
| [S-]c1cccs1 | S | 335.6 |

CC(=O)c1c(C(=O)Nc2ncns2)nnn1C(C)=O:

| ion formed | atom | deprotonation enthalpy (kcal/mol) |
| --- | --- | --- |
| CC(=O)c1c(C(=O)[N-]c2ncns2)nnn1C(C)=O | N | 325.7 |
| [CH2-]C(=O)n1nnc(C(=O)Nc2ncns2)c1C(C)=O | C | 332.5 |
| [CH2-]C(=O)c1c(C(=O)Nc2ncns2)nnn1C(C)=O | C | 334.6 |

C[Si](C)(C)C(=O)CCC(=O)B(O)O:

| ion formed | atom | deprotonation enthalpy (kcal/mol) |
| --- | --- | --- |
| C[Si](C)(C)C(=O)[CH-]CC(=O)B(O)O | C | 330.9 |
| C[Si](C)(C)C(=O)CCC(=O)B([O-])O | O | 342.4 |